Conformers, calculated (isolated molecules, atoms numbered as in the SMILES, hydrogens last, ±0.1 kcal/mol):

**O=C(N[C@@H]1C[C@H]2CCCO[C@@H]21)c1cc2ccccc2cn1**

| conformer | shape | energy above the lowest (kcal/mol) |
| --- | --- | --- |
| 1 | O1-C2-N3-C4 4°; C2-N3-C4-C5 -79°; O1-C2-C12-C13 0°; C5 on C6 equatorial; C4 on C11 equatorial | 0.00 |
| 2 | O1-C2-N3-C4 6°; C2-N3-C4-C5 -155°; O1-C2-C12-C13 0°; C5 on C6 equatorial; C4 on C11 equatorial | 1.97 |
| 3 | O1-C2-N3-C4 4°; C2-N3-C4-C5 -75°; O1-C2-C12-C13 1° | 3.29 |

**O=C(N[C@@H]1C[C@H]2CCCO[C@H]21)c1cc2ccccc2cn1**

| conformer | shape | energy above the lowest (kcal/mol) |
| --- | --- | --- |
| 1 | O1-C2-N3-C4 3°; C2-N3-C4-C5 -135°; O1-C2-C12-C13 -1°; C5 on C6 axial; C4 on C11 axial | 0.00 |
| 2 | O1-C2-N3-C4 -1°; C2-N3-C4-C5 171°; O1-C2-C12-C13 1°; C5 on C6 axial; C4 on C11 axial | 2.27 |
| 3 | O1-C2-N3-C4 -1°; C2-N3-C4-C5 -99°; O1-C2-C12-C13 -1° | 3.13 |
| 4 | O1-C2-N3-C4 1°; C2-N3-C4-C5 54°; O1-C2-C12-C13 1°; hydrogen bond N3-H···N21 2.15 Å | 3.19 |
| 5 | O1-C2-N3-C4 1°; C2-N3-C4-C5 -87°; O1-C2-C12-C13 0° | 3.23 |

**CC(=O)Oc1cccc(S(C)(=O)=O)c1**

| conformer | shape | energy above the lowest (kcal/mol) |
| --- | --- | --- |
| 1 | C1-C2-O4-C5 -178°; C2-O4-C5-C6 -121°; C8-C9-S10-C11 95° | 0.00 |
| 2 | C1-C2-O4-C5 180°; C2-O4-C5-C6 56°; C8-C9-S10-C11 89° | 0.58 |

**C#Cc1ccc(O)cn1**

| conformer | shape | energy above the lowest (kcal/mol) |
| --- | --- | --- |
| 1 | C5-C6-O7-H13 180° | 0.00 |
| 2 | C5-C6-O7-H13 0° | 0.52 |

**C[Si](C)(C)c1nsnc1CO**

| conformer | shape | energy above the lowest (kcal/mol) |
| --- | --- | --- |
| 1 | C1-Si2-C5-N6 93°; N8-C9-C10-O11 -125°; C9-C10-O11-H23 66° | 0.00 |
| 2 | C1-Si2-C5-N6 108°; N8-C9-C10-O11 -17°; C9-C10-O11-H23 21°; hydrogen bond O11-H···N8 2.14 Å | 0.20 |
| 3 | C1-Si2-C5-N6 23°; N8-C9-C10-O11 128°; C9-C10-O11-H23 -177° | 1.15 |
| 4 | C1-Si2-C5-N6 -115°; N8-C9-C10-O11 -100°; C9-C10-O11-H23 171° | 2.63 |

**COC(=O)[C@@H]1CCN(C)C(=O)C1**

| conformer | shape | energy above the lowest (kcal/mol) |
| --- | --- | --- |
| 1 | C1-O2-C3-O4 1°; O2-C3-C5-C6 -167° | 0.00 |
| 2 | C1-O2-C3-O4 0°; O2-C3-C5-C6 -106° | 0.23 |
| 3 | C1-O2-C3-O4 1°; O2-C3-C5-C6 172° | 0.40 |
| 4 | C1-O2-C3-O4 -1°; O2-C3-C5-C6 59° | 0.88 |